**Conformers, calculated (gas phase, atoms numbered as in the SMILES, hydrogens last, ±0.4 kJ/mol)**

**C#Cc1ccc2cc(C(C)=O)oc2c1**

conformer	shape	relative energy (kJ/mol)
1	C7-C8-C9-C10 -180°	0.00
2	C7-C8-C9-C10 1°	5.82

**C#Cc1ccc2cc(C(N)=O)oc2c1**

conformer	shape	relative energy (kJ/mol)
1	C7-C8-C9-N10 180°; C8-C9-N10-H19 180°	0.00
2	C7-C8-C9-N10 14°; C8-C9-N10-H19 23°	16.13

**C#Cc1ccc2cc(C3CC3)oc2c1**

conformer	shape	relative energy (kJ/mol)
1	C7-C8-C9-C10 -16°	0.00
2	C7-C8-C9-C10 35°	2.63

**C#Cc1ccc2cc(C=C)oc2c1**

conformer	shape	relative energy (kJ/mol)
1	C7-C8-C9-C10 180°	0.00
2	C7-C8-C9-C10 0°	6.88

**C#Cc1ccc2cc(NC(C)=O)oc2c1**

conformer	shape	relative energy (kJ/mol)
1	C7-C8-N9-C10 0°; C8-N9-C10-C11 -180°	0.00
2	C7-C8-N9-C10 0°; C8-N9-C10-C11 1°	10.38
3	C7-C8-N9-C10 -179°; C8-N9-C10-C11 -1°	15.21
4	C7-C8-N9-C10 179°; C8-N9-C10-C11 -178°	25.51

**C#Cc1ccc2cc(OC(C)=O)oc2c1**

conformer	shape	relative energy (kJ/mol)
1	C7-C8-O9-C10 0°; C8-O9-C10-C11 179°	0.00
2	C7-C8-O9-C10 -106°; C8-O9-C10-C11 -176°	3.20
3	C7-C8-O9-C10 -111°; C8-O9-C10-C11 3°	15.08